Conformers of COc1cc([C@H]2CO2)[nH]n1, calculated (gas phase, atoms numbered as in the SMILES, hydrogens last, ±0.4 kJ/mol):

conformer	shape	relative energy (kJ/mol)
1	C1-O2-C3-C4 179°; C4-C5-C6-C7 121°	0.00
2	C1-O2-C3-C4 -180°; C4-C5-C6-C7 -46°	8.60
3	C1-O2-C3-C4 0°; C4-C5-C6-C7 119°	11.74
4	C1-O2-C3-C4 0°; C4-C5-C6-C7 -48°	19.04